# Computed vibrations of C#CCc1cccc(/C=C\[SiH3])c1, C11H12Si (gas phase, harmonic)

Frequencies (harmonic, cm-1): 21, 44, 75, 120, 156, 190, 201, 224, 312, 316, 356, 426, 438, 453, 510, 594, 613, 646, 648, 658, 664, 709, 728, 753, 782, 823, 898, 931, 944, 955, 959, 969, 976, 979, 994, 1011, 1017, 1111, 1161, 1187, 1202, 1242, 1260, 1290, 1348, 1356, 1403, 1468, 1480, 1517, 1618, 1647, 1654, 2180, 2236, 2247, 2262, 3038, 3074, 3118, 3139, 3170, 3179, 3186, 3201, 3463
Zero-point energy: 116.6 kcal/mol
Entropy at 298.15 K (vibrations below 60 cm^-1 counted as 60): 459.4 J/(mol K)
Rotational constants (GHz): 0.886, 0.748, 0.428